Relaxed molecules: calculated positions (Å); atoms in the order of the SMILES, hydrogens last

CN(C)[C@@H](O)Cl:

atom x y z
C1 0.698 0.260 1.397
N2 -0.094 -0.342 0.341
C3 -1.415 0.253 0.217
C4 0.599 -0.515 -0.839
O5 -0.142 -1.227 -1.746
Cl6 1.057 1.152 -1.696
H7 0.170 0.153 2.340
H8 0.880 1.323 1.206
H9 1.656 -0.250 1.475
H10 -1.977 -0.259 -0.557
H11 -1.348 1.317 -0.032
H12 -1.934 0.142 1.166
H13 1.595 -0.911 -0.659
H14 0.251 -1.097 -2.613

C=CC(C=C)C[C@@H](C=C)N(C)C:

atom x y z
C1 1.135 1.156 2.578
C2 1.703 0.402 1.637
C3 1.029 -0.751 0.952
C4 1.860 -1.995 1.081
C5 1.437 -3.127 1.639
C6 0.797 -0.439 -0.534
C7 -0.117 0.761 -0.755
C8 -0.311 1.103 -2.213
C9 0.197 0.450 -3.257
N10 -1.388 0.591 -0.035
C11 -2.267 -0.400 -0.628
C12 -2.086 1.847 0.165
H13 0.124 0.962 2.907
H14 1.666 1.977 3.038
H15 2.719 0.622 1.318
H16 0.059 -0.917 1.422
H17 2.867 -1.946 0.673
H18 0.442 -3.204 2.059
H19 2.071 -4.001 1.697
H20 1.758 -0.237 -1.015
H21 0.389 -1.328 -1.019
H22 0.361 1.623 -0.281
H23 -0.936 1.969 -2.408
H24 -0.003 0.779 -4.267
H25 0.830 -0.419 -3.143
H26 -1.751 -1.354 -0.724
H27 -2.640 -0.112 -1.621
H28 -3.124 -0.545 0.029
H29 -1.419 2.562 0.645
H30 -2.940 1.679 0.822
H31 -2.466 2.294 -0.765